# Conformers (calculated, gas phase, atoms numbered as in the SMILES, hydrogens last, ±0.4 kJ/mol)

## CC#CCOC(=O)/C=C\CCO

conformer,shape,ΔE (kJ/mol)
1,C3-C4-O5-C6 179°; C4-O5-C6-O7 0°; O5-C6-C8-C9 -162°; C8-C9-C10-C11 -95°; C9-C10-C11-O12 60°; hydrogen bond O12-H···O7 1.99 Å,0.00
2,C3-C4-O5-C6 80°; C4-O5-C6-O7 1°; O5-C6-C8-C9 162°; C8-C9-C10-C11 95°; C9-C10-C11-O12 -60°; hydrogen bond O12-H···O7 1.98 Å,0.08
3,C3-C4-O5-C6 178°; C4-O5-C6-O7 0°; O5-C6-C8-C9 170°; C8-C9-C10-C11 86°; C9-C10-C11-O12 180°,7.81
4,C3-C4-O5-C6 176°; C4-O5-C6-O7 -1°; O5-C6-C8-C9 -21°; C8-C9-C10-C11 101°; C9-C10-C11-O12 -60°,8.20
5,C3-C4-O5-C6 -179°; C4-O5-C6-O7 -1°; O5-C6-C8-C9 -168°; C8-C9-C10-C11 -97°; C9-C10-C11-O12 -61°,8.63

## CC#CCOC(=O)/C=C\Cl

conformer,shape,ΔE (kJ/mol)
1,C3-C4-O5-C6 -180°; C4-O5-C6-O7 0°; O5-C6-C8-C9 180°,0.00
2,C3-C4-O5-C6 80°; C4-O5-C6-O7 2°; O5-C6-C8-C9 -179°,0.66
3,C3-C4-O5-C6 -179°; C4-O5-C6-O7 0°; O5-C6-C8-C9 0°,3.10
4,C3-C4-O5-C6 80°; C4-O5-C6-O7 1°; O5-C6-C8-C9 -4°,3.90

## CC#CCOC(=O)/C=C/N(C)C

conformer,shape,ΔE (kJ/mol)
1,C3-C4-O5-C6 178°; C4-O5-C6-O7 0°; O5-C6-C8-C9 179°; C8-C9-N10-C11 160°,0.00
2,C3-C4-O5-C6 83°; C4-O5-C6-O7 2°; O5-C6-C8-C9 -180°; C8-C9-N10-C11 7°,1.15
3,C3-C4-O5-C6 83°; C4-O5-C6-O7 2°; O5-C6-C8-C9 -180°; C8-C9-N10-C11 7°,1.16
4,C3-C4-O5-C6 84°; C4-O5-C6-O7 3°; O5-C6-C8-C9 -178°; C8-C9-N10-C11 -161°,1.23
5,C3-C4-O5-C6 178°; C4-O5-C6-O7 0°; O5-C6-C8-C9 -1°; C8-C9-N10-C11 -8°,3.01

## CC#CCOC(=O)/C=C\N(C)C

conformer,shape,ΔE (kJ/mol)
1,C3-C4-O5-C6 -178°; C4-O5-C6-O7 -2°; O5-C6-C8-C9 172°; C8-C9-N10-C11 -15°,0.00
2,C3-C4-O5-C6 174°; C4-O5-C6-O7 2°; O5-C6-C8-C9 -172°; C8-C9-N10-C11 -164°,0.12
3,C3-C4-O5-C6 -82°; C4-O5-C6-O7 -1°; O5-C6-C8-C9 -170°; C8-C9-N10-C11 16°,0.15
4,C3-C4-O5-C6 82°; C4-O5-C6-O7 2°; O5-C6-C8-C9 170°; C8-C9-N10-C11 -14°,0.17
5,C3-C4-O5-C6 -81°; C4-O5-C6-O7 -5°; O5-C6-C8-C9 170°; C8-C9-N10-C11 -15°,0.99

## CC#CCOC(=O)/C=C/OC

conformer,shape,ΔE (kJ/mol)
1,C3-C4-O5-C6 180°; C4-O5-C6-O7 0°; O5-C6-C8-C9 180°; C8-C9-O10-C11 0°,0.00
2,C3-C4-O5-C6 82°; C4-O5-C6-O7 2°; O5-C6-C8-C9 -179°; C8-C9-O10-C11 0°,0.91
3,C3-C4-O5-C6 180°; C4-O5-C6-O7 0°; O5-C6-C8-C9 0°; C8-C9-O10-C11 0°,1.83
4,C3-C4-O5-C6 -180°; C4-O5-C6-O7 0°; O5-C6-C8-C9 180°; C8-C9-O10-C11 -180°,8.72
5,C3-C4-O5-C6 180°; C4-O5-C6-O7 0°; O5-C6-C8-C9 0°; C8-C9-O10-C11 -180°,11.02

## CC#CCOC(=O)/C=C\OC

conformer,shape,ΔE (kJ/mol)
1,C3-C4-O5-C6 180°; C4-O5-C6-O7 0°; O5-C6-C8-C9 -180°; C8-C9-O10-C11 -180°,0.00
2,C3-C4-O5-C6 83°; C4-O5-C6-O7 3°; O5-C6-C8-C9 -178°; C8-C9-O10-C11 -178°,1.04
3,C3-C4-O5-C6 179°; C4-O5-C6-O7 0°; O5-C6-C8-C9 -1°; C8-C9-O10-C11 179°,1.65
4,C3-C4-O5-C6 -82°; C4-O5-C6-O7 -2°; O5-C6-C8-C9 -3°; C8-C9-O10-C11 -179°,2.51
5,C3-C4-O5-C6 -179°; C4-O5-C6-O7 -1°; O5-C6-C8-C9 162°; C8-C9-O10-C11 -16°,2.64